Reaction energies, computed (gas phase, 298.15 K, from a machine-learned potential, ±4 kJ/mol)

reaction                                                                                                             reaction enthalpy (kJ/mol)
CSc1cc2ccc(NC(C)=O)c(C)c2cn1 + O[N+](=O)[O-] (nitric acid) → CSc1cc2c([N+](=O)[O-])cc(NC(C)=O)c(C)c2cn1 + O (water)  -111
CSc1cc2nc(CO)ccc2cn1 + ClCl (chlorine) → CSc1ncc2ccc(CO)nc2c1Cl + Cl (hydrogen chloride)                             -115
CSc1cc[nH]c1 + OO (hydrogen peroxide) → CS(=O)c1cc[nH]c1 + O (water)                                                 -213